Conformers, computed (isolated molecules, atoms numbered as in the SMILES, hydrogens last, ±0.1 kcal/mol):

Oc1cccc(O)c1

conformer: shape | ΔE (kcal/mol)
1: H9-O1-C2-C3 179°; C5-C6-O7-H13 1° | 0.00
2: H9-O1-C2-C3 1°; C5-C6-O7-H13 -1° | 0.06

C=C(C(C)=O)[C@H](C(=O)c1ccsn1)c1cnnc2cnccc12

1: C1-C2-C3-C4 2°; C1-C2-C6-C7 24°; C2-C6-C7-O8 -85°; C6-C7-C9-C10 -175°; C2-C6-C14-C15 53° | 0.00
2: C1-C2-C3-C4 2°; C1-C2-C6-C7 20°; C2-C6-C7-O8 -47°; C6-C7-C9-C10 175°; C2-C6-C14-C15 57° | 0.19
3: C1-C2-C3-C4 7°; C1-C2-C6-C7 -163°; C2-C6-C7-O8 -127°; C6-C7-C9-C10 -174°; C2-C6-C14-C15 -110° | 1.09
4: C1-C2-C3-C4 9°; C1-C2-C6-C7 20°; C2-C6-C7-O8 -25°; C6-C7-C9-C10 171°; C2-C6-C14-C15 -111° | 1.16
5: C1-C2-C3-C4 8°; C1-C2-C6-C7 20°; C2-C6-C7-O8 -105°; C6-C7-C9-C10 -174°; C2-C6-C14-C15 -116° | 1.52

C#CC[C@](O)(CSC)OC

1: C2-C3-C4-O5 -176°; C3-C4-O5-H14 -166°; C3-C4-C6-S7 167°; C4-C6-S7-C8 82°; C3-C4-O9-C10 -55° | 0.00
2: C2-C3-C4-O5 65°; C3-C4-O5-H14 -162°; C3-C4-C6-S7 167°; C4-C6-S7-C8 80°; C3-C4-O9-C10 -62° | 1.04
3: C2-C3-C4-O5 -177°; C3-C4-O5-H14 -172°; C3-C4-C6-S7 163°; C4-C6-S7-C8 -103°; C3-C4-O9-C10 -56° | 1.99
4: C2-C3-C4-O5 -49°; C3-C4-O5-H14 46°; C3-C4-C6-S7 -53°; C4-C6-S7-C8 -79°; C3-C4-O9-C10 -170° | 2.40
5: C2-C3-C4-O5 -51°; C3-C4-O5-H14 49°; C3-C4-C6-S7 -66°; C4-C6-S7-C8 171°; C3-C4-O9-C10 179° | 2.66